Conformers (computed, isolated molecules, atoms numbered as in the SMILES, hydrogens last, from a machine-learned potential, ±0.004 eV)

**O=S(=O)(N[C@@H]1CCCC[C@@H]2COCN[C@H]21)C1CCOCC1**

conformer,shape,energy above the lowest (eV)
1,O1-S2-N4-C5 -145°; S2-N4-C5-C6 -145°; O1-S2-C16-C17 62°; C9 on C10 equatorial; C5 on C15 equatorial; S2 on C16 axial,0.000
2,O1-S2-N4-C5 41°; S2-N4-C5-C6 -96°; O1-S2-C16-C17 53°; C9 on C10 equatorial; C5 on C15 equatorial; S2 on C16 axial; hydrogen bond N4-H···N14 2.11 Å,0.018
3,O1-S2-N4-C5 -7°; S2-N4-C5-C6 -75°; O1-S2-C16-C17 -64°; hydrogen bond N4-H···N14 2.19 Å,0.049
4,O1-S2-N4-C5 25°; S2-N4-C5-C6 -94°; O1-S2-C16-C17 -53°; C9 on C10 equatorial; C5 on C15 equatorial; S2 on C16 axial,0.072
5,O1-S2-N4-C5 141°; S2-N4-C5-C6 -90°; O1-S2-C16-C17 172°; C9 on C10 equatorial; C5 on C15 equatorial; S2 on C16 axial,0.165

**O=S(=O)(N[C@@H]1CCCC[C@H]2COCN[C@@H]21)C1CCOCC1**

conformer,shape,energy above the lowest (eV)
1,O1-S2-N4-C5 7°; S2-N4-C5-C6 -143°; O1-S2-C16-C17 -176°,0.000
2,O1-S2-N4-C5 -123°; S2-N4-C5-C6 -82°; O1-S2-C16-C17 -54°; hydrogen bond N4-H···N14 2.28 Å,0.046
3,O1-S2-N4-C5 -161°; S2-N4-C5-C6 -120°; O1-S2-C16-C17 74°,0.092
4,O1-S2-N4-C5 -138°; S2-N4-C5-C6 -90°; O1-S2-C16-C17 -53°,0.166
5,O1-S2-N4-C5 51°; S2-N4-C5-C6 -61°; O1-S2-C16-C17 -38°; hydrogen bond N4-H···N14 2.15 Å,0.200

**O=S(=O)(N[C@@H]1CCCC[C@H]2COCN[C@H]21)C1CCOCC1**

conformer,shape,energy above the lowest (eV)
1,O1-S2-N4-C5 -17°; S2-N4-C5-C6 -142°; O1-S2-C16-C17 180°; C9 on C10 axial; C5 on C15 equatorial; S2 on C16 equatorial; hydrogen bond N14-H···O1 2.15 Å,0.000
2,O1-S2-N4-C5 142°; S2-N4-C5-C6 -79°; O1-S2-C16-C17 179°; C9 on C10 axial; C5 on C15 equatorial; S2 on C16 equatorial,0.006
3,O1-S2-N4-C5 -44°; S2-N4-C5-C6 -125°; O1-S2-C16-C17 -58°; C9 on C10 axial; C5 on C15 equatorial; S2 on C16 equatorial; hydrogen bond N14-H···O1 2.24 Å,0.036
4,O1-S2-N4-C5 117°; S2-N4-C5-C6 -55°; O1-S2-C16-C17 -57°; C9 on C10 equatorial; C5 on C15 axial; S2 on C16 equatorial,0.131
5,O1-S2-N4-C5 -5°; S2-N4-C5-C6 -83°; O1-S2-C16-C17 -61°; hydrogen bond N4-H···N14 2.00 Å,0.215

**N#C[C@@H](CCCc1ccncn1)C(=O)c1c[nH]c(C(F)F)n1**

conformer,shape,energy above the lowest (eV)
1,C2-C3-C4-C5 -52°; C3-C4-C5-C6 -53°; C4-C5-C6-C7 -49°; C5-C6-C7-C8 -63°; C2-C3-C13-O14 -20°,0.000
2,C2-C3-C4-C5 71°; C3-C4-C5-C6 169°; C4-C5-C6-C7 -60°; C5-C6-C7-C8 116°; C2-C3-C13-O14 -7°,0.034
3,C2-C3-C4-C5 -179°; C3-C4-C5-C6 54°; C4-C5-C6-C7 -82°; C5-C6-C7-C8 -60°; C2-C3-C13-O14 -105°,0.043
4,C2-C3-C4-C5 68°; C3-C4-C5-C6 165°; C4-C5-C6-C7 -60°; C5-C6-C7-C8 -70°; C2-C3-C13-O14 -9°,0.054
5,C2-C3-C4-C5 178°; C3-C4-C5-C6 56°; C4-C5-C6-C7 57°; C5-C6-C7-C8 89°; C2-C3-C13-O14 127°,0.124

**FC(F)c1cscc1C(F)(F)F**

conformer,shape,energy above the lowest (eV)
1,F1-C2-C4-C5 2°; C7-C8-C9-F10 137°,0.000
2,F1-C2-C4-C5 135°; C7-C8-C9-F10 14°,0.070

**CC(=O)NCC[C@@H](Br)C(C)=O**

conformer,shape,energy above the lowest (eV)
1,C1-C2-N4-C5 172°; C2-N4-C5-C6 -84°; N4-C5-C6-C7 70°; C5-C6-C7-Br8 164°; C6-C7-C9-C10 162°,0.000
2,C1-C2-N4-C5 178°; C2-N4-C5-C6 90°; N4-C5-C6-C7 -67°; C5-C6-C7-Br8 176°; C6-C7-C9-C10 161°,0.007
3,C1-C2-N4-C5 175°; C2-N4-C5-C6 -78°; N4-C5-C6-C7 -52°; C5-C6-C7-Br8 -178°; C6-C7-C9-C10 -81°,0.110
4,C1-C2-N4-C5 179°; C2-N4-C5-C6 74°; N4-C5-C6-C7 49°; C5-C6-C7-Br8 57°; C6-C7-C9-C10 159°,0.124
5,C1-C2-N4-C5 -178°; C2-N4-C5-C6 79°; N4-C5-C6-C7 -174°; C5-C6-C7-Br8 175°; C6-C7-C9-C10 163°,0.145